Enthalpies of isomers (calculated, isolated molecules, 298.15 K)

C8H15N (±0.19 kcal/mol):

| isomer | relative enthalpy (kcal/mol) |
| --- | --- |
| CC(C)/C=N/CC1CC1 | 0.0 |
| CC(C)/C=N\CC1CC1 | 3.9 |

C13H17NO (±0.2 kcal/mol):

| isomer | relative enthalpy (kcal/mol) |
| --- | --- |
| COc1ccc(/N=C/C=C/C(C)C)cc1 | 0.0 |
| COc1ccc(/N=C/C=C\C(C)C)cc1 | 1.8 |
| COc1ccc(/N=C\C=C\C(C)C)cc1 | 2.8 |
| COc1ccc(/N=C\C=C/C(C)C)cc1 | 4.8 |

C10H19N3S2 (±0.7 kcal/mol):

| isomer | relative enthalpy (kcal/mol) |
| --- | --- |
| C1CN[C@@H]2NCS[C@@H]3CSCN[C@@H]3[C@H]2C1 | 0.0 |
| C=C(N(C)C)[C@@]12CNCN[C@H]1SCSC2 | 24.8 |

C8H13NO3 (±0.2 kcal/mol):

| isomer | relative enthalpy (kcal/mol) |
| --- | --- |
| O=C(O)[C@@H](N[C@@H]1CO1)C1CCC1 | 0.0 |
| O=C(O)[C@@H](N[C@H]1CO1)C1CCC1 | 0.1 |

C16H27NO (±0.8 kcal/mol):

| isomer | relative enthalpy (kcal/mol) |
| --- | --- |
| NC(=O)[C@@H]1CCC[C@@H]2C[C@@H]3CCCC[C@@H]3C[C@H]2C1 | 0.0 |
| O=C(N[C@@]12CCCC[C@@H]1CC2)C1CCCCCC1 | 27.3 |
| C=C[C@@H]1[C@H]2NCC[C@@H]2CCC[C@@H]1C(=O)CC(C)C | 43.0 |
| C(=C/[C@@H]1CC[C@@H]2CCOC[C@H]21)/[C@@H]1CCCCNC1 | 55.1 |

C10H11NO2 (±0.2 kcal/mol):

| isomer | relative enthalpy (kcal/mol) |
| --- | --- |
| COc1cccc(/C=C/C(N)=O)c1 | 0.0 |
| COc1cccc(/C=C\C(N)=O)c1 | 3.4 |

C10H9ClO2 (±0.2 kcal/mol):

| isomer | relative enthalpy (kcal/mol) |
| --- | --- |
| CC(=O)/C=C(\O)c1ccc(Cl)cc1 | 0.0 |
| CC(=O)/C=C(/O)c1ccc(Cl)cc1 | 13.7 |

C9H14F3N3O (±0.7 kcal/mol):

| isomer | relative enthalpy (kcal/mol) |
| --- | --- |
| CC(C)(C)n1nccc1[C@@H](N)OC(F)(F)F | 0.0 |
| CC(C)(C)[C@@H](N)c1cn[nH]c1OC(F)(F)F | 5.7 |
| C=C(C(F)(F)F)[C@@]1(N)CCC[C@H](/C=N\O)N1 | 40.9 |